**Conformers (computed, isolated molecules, atoms numbered as in the SMILES, hydrogens last, from a machine-learned potential, ±0.1 kcal/mol)**

CN(C)c1cc(S)ccc1NC(=O)c1ccns1

conformer	shape	ΔE (kcal/mol)
1	C1-N2-C4-C5 -97°; C5-C6-S7-H26 167°; C9-C10-N11-C12 9°; C10-N11-C12-O13 2°; N11-C12-C14-C15 -2°	0.00
2	C1-N2-C4-C5 -98°; C5-C6-S7-H26 172°; C9-C10-N11-C12 9°; C10-N11-C12-O13 2°; N11-C12-C14-C15 174°	0.13
3	C1-N2-C4-C5 -31°; C5-C6-S7-H26 25°; C9-C10-N11-C12 -5°; C10-N11-C12-O13 -3°; N11-C12-C14-C15 6°	0.32
4	C1-N2-C4-C5 110°; C5-C6-S7-H26 -179°; C9-C10-N11-C12 -46°; C10-N11-C12-O13 169°; N11-C12-C14-C15 -29°	4.52
5	C1-N2-C4-C5 -20°; C5-C6-S7-H26 12°; C9-C10-N11-C12 -43°; C10-N11-C12-O13 168°; N11-C12-C14-C15 -30°	4.70

C=CNCC(=O)N(C(N)=O)[C@@H]1CC[C@@H]2C[C@@]2(/C=N/O)[C@@H](C(F)F)C1

conformer	shape	ΔE (kcal/mol)
1	C1-C2-N3-C4 -141°; C2-N3-C4-C5 87°; N3-C4-C5-O6 16°; C4-C5-N7-C8 171°; C5-N7-C8-N9 17°; hydrogen bond N9-H···O6 1.82 Å	0.00
2	C1-C2-N3-C4 -144°; C2-N3-C4-C5 -62°; N3-C4-C5-O6 101°; C4-C5-N7-C8 -8°; C5-N7-C8-N9 42°	2.91
3	C1-C2-N3-C4 142°; C2-N3-C4-C5 177°; N3-C4-C5-O6 81°; C4-C5-N7-C8 27°; C5-N7-C8-N9 14°	3.41
4	C1-C2-N3-C4 13°; C2-N3-C4-C5 166°; N3-C4-C5-O6 -18°; C4-C5-N7-C8 5°; C5-N7-C8-N9 -152°	3.72
5	C1-C2-N3-C4 -152°; C2-N3-C4-C5 52°; N3-C4-C5-O6 -140°; C4-C5-N7-C8 27°; C5-N7-C8-N9 -154°	4.36

C=CNCC(=O)N(C(N)=O)[C@@H]1CC[C@@H]2C[C@@]2(/C=N/O)[C@H](C(F)F)C1

conformer	shape	ΔE (kcal/mol)
1	C1-C2-N3-C4 13°; C2-N3-C4-C5 168°; N3-C4-C5-O6 -23°; C4-C5-N7-C8 -178°; C5-N7-C8-N9 -11°; hydrogen bond N9-H···O6 1.80 Å	0.00
2	C1-C2-N3-C4 11°; C2-N3-C4-C5 61°; N3-C4-C5-O6 -126°; C4-C5-N7-C8 30°; C5-N7-C8-N9 162°; hydrogen bond N3-H···O10 2.13 Å	1.02
3	C1-C2-N3-C4 14°; C2-N3-C4-C5 164°; N3-C4-C5-O6 -17°; C4-C5-N7-C8 -6°; C5-N7-C8-N9 52°	2.57
4	C1-C2-N3-C4 13°; C2-N3-C4-C5 164°; N3-C4-C5-O6 -17°; C4-C5-N7-C8 -9°; C5-N7-C8-N9 56°	3.19
5	C1-C2-N3-C4 163°; C2-N3-C4-C5 71°; N3-C4-C5-O6 -139°; C4-C5-N7-C8 26°; C5-N7-C8-N9 -144°	6.17

C=CNCC(=O)N(C(N)=O)[C@@H]1CC[C@@H]2C[C@]2(/C=N\O)[C@@H](C(F)F)C1

conformer	shape	ΔE (kcal/mol)
1	C1-C2-N3-C4 8°; C2-N3-C4-C5 162°; N3-C4-C5-O6 -4°; C4-C5-N7-C8 173°; C5-N7-C8-N9 13°; hydrogen bond N9-H···O6 1.81 Å	0.00
2	C1-C2-N3-C4 15°; C2-N3-C4-C5 -163°; N3-C4-C5-O6 -107°; C4-C5-N7-C8 178°; C5-N7-C8-N9 8°; hydrogen bond N9-H···O6 1.81 Å	0.40
3	C1-C2-N3-C4 12°; C2-N3-C4-C5 169°; N3-C4-C5-O6 -26°; C4-C5-N7-C8 178°; C5-N7-C8-N9 -6°; hydrogen bond N9-H···O6 1.80 Å	3.55
4	C1-C2-N3-C4 146°; C2-N3-C4-C5 175°; N3-C4-C5-O6 60°; C4-C5-N7-C8 -169°; C5-N7-C8-N9 -8°; hydrogen bond N9-H···O6 1.80 Å	5.58
5	C1-C2-N3-C4 145°; C2-N3-C4-C5 -88°; N3-C4-C5-O6 -6°; C4-C5-N7-C8 7°; C5-N7-C8-N9 158°	7.31

C=CNCC(=O)N(C(N)=O)[C@@H]1CC[C@H]2C[C@@]2(/C=N/O)[C@H](C(F)F)C1

conformer	shape	ΔE (kcal/mol)
1	C1-C2-N3-C4 -11°; C2-N3-C4-C5 147°; N3-C4-C5-O6 117°; C4-C5-N7-C8 176°; C5-N7-C8-N9 2°; hydrogen bond N9-H···O6 1.81 Å	0.00
2	C1-C2-N3-C4 -11°; C2-N3-C4-C5 -59°; N3-C4-C5-O6 134°; C4-C5-N7-C8 -31°; C5-N7-C8-N9 177°; hydrogen bond N3-H···O10 2.19 Å	1.94
3	C1-C2-N3-C4 -15°; C2-N3-C4-C5 -179°; N3-C4-C5-O6 90°; C4-C5-N7-C8 -4°; C5-N7-C8-N9 51°	3.31
4	C1-C2-N3-C4 -12°; C2-N3-C4-C5 -165°; N3-C4-C5-O6 6°; C4-C5-N7-C8 -8°; C5-N7-C8-N9 -173°	3.40
5	C1-C2-N3-C4 140°; C2-N3-C4-C5 176°; N3-C4-C5-O6 85°; C4-C5-N7-C8 15°; C5-N7-C8-N9 26°	3.88

C#CCN(C=O)CCO

conformer	shape	ΔE (kcal/mol)
1	C2-C3-N4-C5 87°; C3-N4-C5-O6 3°; C3-N4-C7-C8 63°; N4-C7-C8-O9 58°; C7-C8-O9-H18 -78°	0.00
2	C2-C3-N4-C5 -116°; C3-N4-C5-O6 178°; C3-N4-C7-C8 -112°; N4-C7-C8-O9 -88°; C7-C8-O9-H18 44°; hydrogen bond O9-H···O6 1.88 Å	0.46
3	C2-C3-N4-C5 -113°; C3-N4-C5-O6 -176°; C3-N4-C7-C8 103°; N4-C7-C8-O9 78°; C7-C8-O9-H18 -26°; hydrogen bond O9-H···O6 1.90 Å	0.51
4	C2-C3-N4-C5 -113°; C3-N4-C5-O6 -178°; C3-N4-C7-C8 95°; N4-C7-C8-O9 -63°; C7-C8-O9-H18 173°	0.74
5	C2-C3-N4-C5 87°; C3-N4-C5-O6 -176°; C3-N4-C7-C8 88°; N4-C7-C8-O9 -73°; C7-C8-O9-H18 72°	1.37